Geometry of CC(C)[C@H]1CCC(=O)[C@H](Cl)C1, C9H15ClO (calculated, isolated molecules, Å, at the energy minimum):

26
CC(C)[C@H]1CCC(=O)[C@H](Cl)C1
C -0.7603 1.0740 -2.2944
H -1.7565 -2.0214 -1.1314
H 2.4592 0.9171 0.9589
H -1.9663 0.3969 -0.6610
H -0.4830 -1.7018 -2.3095
C 0.8374 -1.1809 1.9770
H 0.1778 0.8192 -2.7923
C 1.5453 1.2160 1.4768
H -0.4434 -2.0481 0.5137
H 1.7216 2.1670 1.9739
H 0.6713 2.0327 -0.2995
H -1.1658 -0.7379 1.4412
H -0.6771 2.0897 -1.9139
H 0.5387 -1.8143 2.8063
C 0.0713 -0.0461 -0.1765
C 0.3984 1.3054 0.4622
C -1.3810 -1.2902 -1.8440
H -2.1352 -1.1739 -2.6219
O 1.2182 0.4003 3.7111
H -0.4981 1.6871 0.9620
Cl 2.3062 -1.9441 1.2744
C 1.2340 0.1815 2.5217
H 0.9609 -0.3981 -0.7122
C -1.0724 0.0586 -1.1980
H -1.5471 1.0695 -3.0483
C -0.2539 -1.0581 0.9236

Rotational constants (GHz): 1.459, 0.627, 0.520